# Calculated bond strengths (isolated molecules, 298.15 K, machine-learned potential, ±0.6 kcal/mol)

## CN(CN)S(=O)(=O)C1c2n[nH]nc2CC1C=NO

bond,radicals formed,bond dissociation enthalpy (kcal/mol)
N-O,CN(CN)S(=O)(=O)C1c2n[nH]nc2CC1C=[N] + hydroxyl radical ([OH]),62.8
C-S,CN(CN)[S](=O)=O + ON=CC1[CH]c2n[nH]nc2C1,64.0
N-S,C[N]CN + O=[S](=O)C1c2n[nH]nc2CC1C=NO,72.5
C-N,C[N]S(=O)(=O)C1c2n[nH]nc2CC1C=NO + [CH2]N,83.0
C-H,CN(CN)S(=O)(=O)C1[C](C=NO)Cc2n[nH]nc21 + hydrogen atom ([H]),84.4
O-H,CN(CN)S(=O)(=O)C1c2n[nH]nc2CC1C=N[O] + hydrogen atom ([H]),86.0
C-N,methyl radical ([CH3]) + NC[N]S(=O)(=O)C1c2n[nH]nc2CC1C=NO,86.2
C-N,[CH2]N(C)S(=O)(=O)C1c2n[nH]nc2CC1C=NO + amino radical ([NH2]),86.3
C-H,CN(CN)S(=O)(=O)[C]1c2n[nH]nc2CC1C=NO + hydrogen atom ([H]),90.9
C-H,CN(CN)S(=O)(=O)C1c2n[nH]nc2[CH]C1C=NO + hydrogen atom ([H]),92.4
C-H,CN([CH]N)S(=O)(=O)C1c2n[nH]nc2CC1C=NO + hydrogen atom ([H]),93.6
C-H,[CH2]N(CN)S(=O)(=O)C1c2n[nH]nc2CC1C=NO + hydrogen atom ([H]),94.8
C-C,CN(CN)S(=O)(=O)C1[CH]Cc2n[nH]nc21 + [CH]=NO,95.0
N-H,CN(C[NH])S(=O)(=O)C1c2n[nH]nc2CC1C=NO + hydrogen atom ([H]),104.1
C-H,CN(CN)S(=O)(=O)C1c2n[nH]nc2CC1[C]=NO + hydrogen atom ([H]),105.2
N-H,CN(CN)S(=O)(=O)C1C2=N[N]N=C2CC1C=NO + hydrogen atom ([H]),108.4

## CC(=O)Oc1cccnc1C(C)(C)C

bond,radicals formed,bond dissociation enthalpy (kcal/mol)
C-O,acetyl radical (C[C]=O) + CC(C)(C)c1ncccc1[O],74.7
C-C,C[C](C)c1ncccc1OC(C)=O + methyl radical ([CH3]),76.4
C-C,methyl radical ([CH3]) + CC(C)(C)c1ncccc1O[C]=O,93.8
C-C,CC(=O)Oc1[c]nccc1 + tert-butyl radical (C[C](C)C),95.0
C-O,CC([O])=O + CC(C)(C)c1[c]cccn1,96.4
C-H,[CH2]C(=O)Oc1cccnc1C(C)(C)C + hydrogen atom ([H]),98.6
C-H,[CH2]C(C)(C)c1ncccc1OC(C)=O + hydrogen atom ([H]),103.1
C-H,CC(=O)Oc1cc[c]nc1C(C)(C)C + hydrogen atom ([H]),107.3
C-H,CC(=O)Oc1[c]ccnc1C(C)(C)C + hydrogen atom ([H]),113.2
C-H,CC(=O)Oc1c[c]cnc1C(C)(C)C + hydrogen atom ([H]),113.3

## CC(C)C1CCCCC1C1CC1

bond,radicals formed,bond dissociation enthalpy (kcal/mol)
C-C,isopropyl radical (C[CH]C) + [CH]1CCCCC1C1CC1,84.7
C-C,methyl radical ([CH3]) + C[CH]C1CCCCC1C1CC1,86.8
C-H,C[C](C)C1CCCCC1C1CC1 + hydrogen atom ([H]),95.5
C-H,CC(C)C1CCCC[C]1C1CC1 + hydrogen atom ([H]),95.8
C-C,CC(C)C1[CH]CCCC1 + [CH]1CC1,97.0
C-H,CC(C)[C]1CCCCC1C1CC1 + hydrogen atom ([H]),97.0
C-H,CC(C)C1[CH]CCCC1C1CC1 + hydrogen atom ([H]),98.3
C-H,CC(C)C1CC[CH]CC1C1CC1 + hydrogen atom ([H]),98.9
C-H,CC(C)C1CCC[CH]C1C1CC1 + hydrogen atom ([H]),99.1
C-H,CC(C)C1C[CH]CCC1C1CC1 + hydrogen atom ([H]),99.1
C-H,[CH2]C(C)C1CCCCC1C1CC1 + hydrogen atom ([H]),100.9
C-H,CC(C)C1CCCCC1[C]1CC1 + hydrogen atom ([H]),106.1
C-H,CC(C)C1CCCCC1C1[CH]C1 + hydrogen atom ([H]),108.6

## CC(C)(C)CC(O)CS

bond,radicals formed,bond dissociation enthalpy (kcal/mol)
C-S,[CH2]C(O)CC(C)(C)C + sulfanyl radical ([SH]),77.4
C-C,CC(C)(C)C[CH]O + [CH2]S,81.2
C-C,[CH2]C(C)(C)C + O[CH]CS,84.9
C-C,methyl radical ([CH3]) + C[C](C)CC(O)CS,85.6
C-C,tert-butyl radical (C[C](C)C) + [CH2]C(O)CS,86.0
S-H,CC(C)(C)CC(O)C[S] + hydrogen atom ([H]),87.2
C-H,CC(C)(C)C[C](O)CS + hydrogen atom ([H]),92.2
C-O,CC(C)(C)C[CH]CS + hydroxyl radical ([OH]),94.6
C-H,CC(C)(C)CC(O)[CH]S + hydrogen atom ([H]),95.8
C-H,CC(C)(C)[CH]C(O)CS + hydrogen atom ([H]),100.3
C-H,[CH2]C(C)(C)CC(O)CS + hydrogen atom ([H]),101.8
O-H,CC(C)(C)CC([O])CS + hydrogen atom ([H]),107.1

## Brc1ccoc1

bond,radicals formed,bond dissociation enthalpy (kcal/mol)
C-Br,bromine atom ([Br]) + [c]1ccoc1,86.3
C-H,Brc1c[c]oc1 + hydrogen atom ([H]),119.9
C-H,Brc1[c]coc1 + hydrogen atom ([H]),121.3
C-H,Brc1[c]occ1 + hydrogen atom ([H]),121.7

## COC(=O)c1ccc2nc(OC)[nH]c2c1

bond,radicals formed,bond dissociation enthalpy (kcal/mol)
C-O,COC(=O)c1ccc2nc([O])[nH]c2c1 + methyl radical ([CH3]),61.0
C-O,methyl radical ([CH3]) + COc1nc2ccc(C([O])=O)cc2[nH]1,86.9
N-H,COC(=O)c1ccc2c(c1)[N]C(OC)=N2 + hydrogen atom ([H]),95.5
C-H,[CH2]OC(=O)c1ccc2nc(OC)[nH]c2c1 + hydrogen atom ([H]),99.0
C-H,[CH2]Oc1nc2ccc(C(=O)OC)cc2[nH]1 + hydrogen atom ([H]),99.9
C-O,methoxy radical (C[O]) + COc1nc2ccc([C]=O)cc2[nH]1,100.1
C-C,CO[C]=O + COc1nc2cc[c]cc2[nH]1,109.5
C-O,COC(=O)c1ccc2n[c][nH]c2c1 + methoxy radical (C[O]),112.3
C-H,COC(=O)c1[c]cc2nc(OC)[nH]c2c1 + hydrogen atom ([H]),113.9
C-H,COC(=O)c1c[c]c2nc(OC)[nH]c2c1 + hydrogen atom ([H]),114.7
C-H,COC(=O)c1[c]c2[nH]c(OC)nc2cc1 + hydrogen atom ([H]),114.8